Car of single atoms of Cl and Na, Na14Cl12, computed

Start (Å):
Na (-8.19, -0.08, 0.01); Na (-5.71, 0.10, -0.04); Cl (-3.34, -0.02, -0.10); Na (-0.90, 0.03, 0.10); Na (1.47, 0.07, -0.11); Na (3.77, -0.05, -0.02); Na (6.27, 0.11, 0.05); Cl (8.10, 0.42, 0.09); Cl (8.06, 2.95, -0.04); Cl (6.07, 3.32, -0.18); Cl (3.93, 3.59, -0.06); Na (2.85, 5.60, 0.02); Cl (0.92, 6.50, -0.03); Cl (-1.55, 6.46, 0.02); Cl (-3.47, 5.90, 0.00); Na (-4.52, 3.88, 0.07); Na (-6.53, 3.25, 0.12); Cl (-8.11, 2.33, -0.02); Cl (-2.65, -2.35, 0.02); Na (-7.18, -2.37, -0.05); Na (-6.05, -4.39, 0.00); Cl (-3.77, -4.41, -0.04); Na (7.28, -2.38, 0.04); Cl (2.53, -2.48, -0.01); Na (3.68, -4.35, -0.00); Na (6.01, -4.50, 0.02)

Relaxed: Na14Cl12
Energy released: 833 kcal/mol, ±2%

Heated to 2200 K, 1.5 ps at each temperature: Na12Cl10 and Na2Cl2

---

House of single atoms of Al, Cl and H, Al5H5Cl6

Start (Å):
Cl (-3.90, -0.01, 0.04); H (-2.10, -0.00, 0.03); Al (-0.26, 0.02, 0.02); Cl (1.65, -0.07, -0.02); H (3.33, -0.01, -0.03); Al (3.77, 1.33, 0.09); Cl (3.74, 3.11, 0.14); H (3.72, 4.88, -0.16); Al (2.69, 6.21, -0.04); Cl (1.42, 7.49, -0.03); H (0.25, 8.62, -0.14); Al (-1.06, 7.76, -0.06); Cl (-2.33, 6.48, 0.04); H (-3.55, 5.32, 0.01); Al (-3.81, 3.61, -0.02); Cl (-3.77, 1.81, 0.08)

Relaxed: Al3H3Cl5 and Al2H2Cl
Energy released: 3279 kJ/mol, ±2%

Heated to 2200 K, 1.5 ps at each temperature: Al3H5Cl4 and 2 AlCl

---

Ladder of single atoms of Be and O, Be10O7

Start (Å):
Be 0.12 -0.10 -0.05
O -0.03 1.38 0.04
Be -0.01 2.96 -0.03
Be 0.02 4.38 0.01
Be 0.05 5.88 0.04
Be 0.00 7.25 -0.00
O -0.10 8.77 -0.01
O 3.08 -0.04 -0.01
Be 3.06 1.51 0.07
O 3.02 2.97 -0.01
Be 3.03 4.45 -0.04
Be 3.14 5.81 -0.14
Be 3.06 7.29 0.12
O 3.07 8.84 -0.07
O 1.51 1.74 0.05
Be 1.68 4.59 0.04
O 1.58 7.48 0.01

Relaxed: Be10O7
Energy released: 1150 kcal/mol, ±2%

Heated to 2200 K, 1.5 ps at each temperature: Be5O4, Be3O2 and Be2O

---

Spider of single atoms of C, H, N and O, C8H13N5O12

Start (Å):
O (0.73, 0.93, -0.08); H (-0.26, 1.17, -0.03); N (-1.03, 0.46, 0.13); N (-1.19, -0.61, 0.07); O (-0.22, -1.23, 0.10); O (0.85, -0.93, 0.09); O (2.26, 0.98, 0.60); H (3.38, 1.44, 1.05); O (4.01, 1.67, 0.04); H (4.84, 1.99, -0.95); H (1.05, 2.28, 0.65); H (1.33, 3.28, 1.03); H (1.70, 4.10, 0.11); O (1.92, 4.78, -0.94); H (-0.94, 2.31, 0.56); C (-1.37, 3.33, 1.00); H (-1.72, 4.02, 0.07); C (-2.00, 4.77, -0.84); H (-2.33, 0.86, 0.57); O (-3.32, 1.36, 1.06); C (-4.04, 1.66, 0.06); O (-4.74, 2.05, -0.90); N (-2.29, -1.02, 0.51); C (-3.37, -1.33, 0.94); O (-4.05, -1.79, 0.14); H (-4.74, -1.97, -0.92); C (-1.01, -2.39, 0.59); N (-1.37, -3.26, 0.95); C (-1.60, -4.07, 0.06); H (-1.89, -4.80, -0.90); H (0.95, -2.35, 0.57); N (1.47, -3.28, 1.06); H (1.77, -4.04, 0.05); O (1.92, -4.73, -0.84); O (2.17, -0.99, 0.65); C (3.37, -1.47, 1.07); C (3.98, -1.64, 0.22); O (4.85, -2.05, -1.01)

Relaxed: CH3N3O, C2H3N2O, HO3, C2H2, C2O2 and 4 other small pieces
Energy released: 1769 kcal/mol, ±2%

Relaxed positions (Å):
O 1.73 1.76 -0.90
H -0.63 0.93 -1.65
N -1.49 1.04 -1.13
N -1.89 -0.16 -0.65
O 1.01 -2.25 -1.94
O 1.05 -1.09 -1.61
O 1.64 2.30 0.23
H 4.50 1.61 1.28
O 4.68 2.37 0.72
H 4.36 3.13 1.22
H 3.03 4.98 1.43
H 3.68 5.31 1.54
H 3.65 2.08 -0.68
O 3.13 1.78 -1.47
H -1.05 0.94 2.56
C -1.14 1.96 2.23
H -2.22 2.48 2.14
C -1.07 3.14 1.78
H -1.52 1.82 -0.48
O -4.47 2.64 1.22
C -5.00 1.94 0.47
O -5.55 1.24 -0.28
N -2.73 -0.08 0.26
C -3.14 -0.91 1.21
O -4.43 -1.21 1.17
H -4.85 -0.90 0.35
C -1.00 -3.06 0.35
N -1.40 -3.57 -0.71
C -1.32 -4.82 -1.16
H -1.89 -5.15 -2.00
H -0.92 -2.21 2.05
N -0.40 -2.41 1.20
H -0.14 -5.43 0.21
O -0.68 -5.81 -0.49
O 3.57 -0.34 1.10
C 3.76 -0.93 0.09
C 4.02 -1.51 -1.02
O 4.20 -2.10 -2.03

Heated to 2200 K, 1.5 ps at each temperature: C2H2N2O, C2H2, H2N, 2 H2O, CO2 and 8 other small pieces

---

Table of single atoms of N, N22

Start (Å):
N (-2.83, -1.75, -0.06); N (-1.40, -1.84, 0.09); N (-0.07, -1.76, 0.05); N (1.23, -1.91, 0.02); N (2.67, -1.85, 0.11); N (2.84, -0.84, 0.10); N (2.82, 0.51, 0.05); N (2.85, 1.87, -0.01); N (1.45, 1.84, -0.02); N (0.08, 1.79, 0.03); N (-1.25, 1.85, -0.01); N (-2.59, 1.87, -0.09); N (-2.79, 0.82, -0.07); N (-2.85, -0.47, -0.03); N (-2.77, -1.84, -1.47); N (-2.78, -1.82, -2.75); N (-2.76, 1.85, -1.48); N (-2.89, 1.92, -2.74); N (2.80, -1.84, -1.34); N (2.77, -1.76, -2.72); N (2.92, 1.96, -1.45); N (2.79, 1.80, -2.81)

Relaxed: 2 N7 and 4 N2
Energy released: 5743 kJ/mol, ±2%

Relaxed positions (Å):
N (-1.82, -1.38, 0.90); N (0.20, -3.69, 1.77); N (0.78, -2.77, 1.48); N (1.28, -1.68, 1.12); N (2.66, -1.73, 1.22); N (3.19, -0.54, 0.87); N (2.38, 0.36, 0.50); N (1.80, 1.26, 0.13); N (-1.33, 1.59, -0.02); N (-0.88, 2.75, -0.20); N (-0.33, 3.73, -0.31); N (-2.64, 1.51, -0.46); N (-3.13, 0.28, -0.21); N (-2.37, -0.53, 0.38); N (-0.99, -1.98, -2.26); N (-0.79, -0.95, -2.60); N (-2.65, 2.39, -3.75); N (-2.76, 1.35, -4.09); N (2.81, -2.27, -2.60); N (2.54, -1.33, -2.10); N (1.58, 1.89, -3.45); N (0.66, 2.15, -2.91)

Heated to 2200 K, 1.5 ps at each temperature: 2 N3 and 8 N2 (nitrogen)

---

Wheel of single atoms of C, H, N and O, C7H7N5O8

Start (Å):
C 3.43 0.20 0.02
O 3.12 1.08 0.01
N 2.59 2.10 0.05
O 1.72 2.93 0.01
C 0.46 3.20 0.03
H -0.57 3.30 0.01
O -1.67 2.89 0.06
C -2.59 2.06 -0.05
O -3.11 1.10 0.01
N -3.27 0.02 0.02
C -3.13 -1.14 -0.03
O -2.64 -2.16 0.07
O -1.78 -3.10 -0.08
O -0.61 -3.25 -0.04
H 0.51 -3.23 -0.02
H 1.82 -2.90 -0.00
C 2.53 -2.11 0.02
H 3.12 -1.07 -0.02
H -2.27 0.06 0.02
C -1.25 0.02 -0.07
N 0.03 0.03 0.12
O 1.08 -0.04 0.01
N 2.31 -0.05 0.05
H 0.02 -2.11 0.03
H -0.07 -1.03 -0.04
N 0.06 1.10 0.00
C -0.02 2.29 0.03

Relaxed: C3HN2O, CHNO, CNO, CO2, HO2 and 3 other small pieces
Energy released: 101.1 eV, ±2%

Heated to 2200 K, 1.5 ps at each temperature: C2H2N, C2HNO, CHNO, NO2, CO2 (carbon dioxide) and 3 other small pieces